Distorted molecules: computed forces (kJ/mol/Å, ±0.9) and positions (Å); atoms in the order of the SMILES, hydrogens last

C#CC[C@H](C=C)O/C=C/C(=O)O

Energy above the relaxed shape: 311.7 kJ/mol

atom,Fx (kJ/mol/Å),Fy (kJ/mol/Å),Fz (kJ/mol/Å),x (Å),y (Å),z (Å)
C1,-265.3,-302.1,-354.6,1.330,1.639,3.848
C2,430.1,344.7,529.2,0.489,1.042,3.033
C3,290.6,274.8,103.1,-0.616,0.472,2.226
C4,-149.4,-596.6,-351.2,-0.011,0.365,0.914
C5,-68.4,466.6,-201.3,0.418,1.463,0.109
C6,42.6,-397.4,161.5,-0.286,2.155,-0.909
O7,77.6,329.4,316.4,-1.231,-0.407,0.178
C8,-580.7,-276.4,-279.6,-0.884,-1.141,-0.785
C9,274.2,-142.7,-231.7,0.240,-1.322,-1.401
C10,-597.3,90.1,217.6,0.427,-2.233,-2.585
O11,314.6,-55.1,-154.9,1.352,-2.430,-3.246
O12,371.1,-81.7,-145.0,-0.886,-2.838,-2.977
H13,-192.5,-37.3,-107.3,2.283,1.894,4.414
H14,-159.1,113.4,12.6,-1.363,1.190,2.145
H15,-75.8,-219.4,48.7,-0.943,-0.384,2.686
H16,-1.7,142.2,109.0,0.671,-0.536,0.765
H17,-18.6,-19.9,-10.2,1.309,1.965,0.504
H18,87.8,156.6,57.2,-1.116,1.514,-1.368
H19,1.8,-16.2,10.3,0.088,3.048,-1.388
H20,293.0,64.8,74.2,-1.936,-1.624,-1.201
H21,81.5,22.5,3.4,1.095,-0.764,-1.122
H22,-156.5,140.0,193.0,-0.483,-3.412,-3.749

O=S(=O)(OCc1ccncc1)c1ccccc1

Energy above the relaxed shape: 52.8 kJ/mol

atom,Fx (kJ/mol/Å),Fy (kJ/mol/Å),Fz (kJ/mol/Å),x (Å),y (Å),z (Å)
O1,0.8,-0.8,0.3,-1.378,-0.490,-2.595
S2,-0.8,-0.4,0.5,-0.171,-1.154,-2.230
O3,0.2,-0.4,-0.5,0.609,-1.867,-3.176
O4,-2.4,1.0,0.6,-0.508,-2.231,-1.108
C5,3.3,-0.9,-2.1,-1.667,-2.007,-0.270
C6,-2.8,6.1,4.0,-1.456,-0.894,0.715
C7,20.3,-8.2,9.4,-0.375,-0.902,1.593
C8,261.0,33.0,229.6,-0.207,0.169,2.456
N9,29.6,-17.3,11.6,-1.036,1.218,2.511
C10,1.9,-6.4,-3.1,-2.077,1.208,1.677
C11,-1.2,1.6,-0.2,-2.324,0.188,0.763
C12,-0.5,1.6,0.0,0.867,-0.021,-1.382
C13,2.1,-0.8,0.6,2.144,-0.437,-1.013
C14,-0.2,-1.1,-0.6,2.951,0.434,-0.295
C15,0.6,2.5,1.9,2.483,1.702,0.040
C16,0.5,0.2,0.4,1.212,2.110,-0.349
C17,-1.6,-0.7,-0.7,0.394,1.246,-1.067
H18,0.1,0.4,0.2,-2.527,-1.808,-0.904
H19,-0.5,-0.4,0.8,-1.797,-2.960,0.235
H20,-0.7,0.5,0.0,0.337,-1.716,1.586
H21,-308.0,-10.8,-252.2,0.801,0.198,3.274
H22,-1.0,2.0,0.7,-2.738,2.062,1.732
H23,-0.2,0.1,0.0,-3.168,0.250,0.090
H24,0.0,0.2,-0.1,2.490,-1.423,-1.290
H25,0.1,0.0,-0.2,3.943,0.126,0.001
H26,-1.1,-0.7,-0.8,3.113,2.375,0.604
H27,0.1,-0.5,-0.2,0.854,3.095,-0.087
H28,0.4,0.3,0.1,-0.599,1.536,-1.377